Conformers (computed, isolated molecules, atoms numbered as in the SMILES, hydrogens last, ±0.004 eV)

**N/C(=C\CO)C1CC1**

conformer,shape,relative energy (eV)
1,H9-N1-C2-C3 166°; C2-C3-C4-O5 -58°; C3-C4-O5-H14 -50°; N1-C2-C6-C7 -150°; hydrogen bond N1-H···O5 2.21 Å,0.000
2,H9-N1-C2-C3 -25°; C2-C3-C4-O5 55°; C3-C4-O5-H14 49°; N1-C2-C6-C7 -156°; hydrogen bond N1-H···O5 2.20 Å,0.000
3,H9-N1-C2-C3 -34°; C2-C3-C4-O5 60°; C3-C4-O5-H14 -178°; N1-C2-C6-C7 150°; hydrogen bond N1-H···O5 2.18 Å,0.060
4,H9-N1-C2-C3 17°; C2-C3-C4-O5 79°; C3-C4-O5-H14 -26°; N1-C2-C6-C7 156°,0.063
5,H9-N1-C2-C3 -29°; C2-C3-C4-O5 -112°; C3-C4-O5-H14 47°; N1-C2-C6-C7 76°,0.099

**N/C(=C/c1ccc(Cl)cc1)C1CC1**

conformer,shape,relative energy (eV)
1,H14-N1-C2-C3 145°; C2-C3-C4-C5 -33°; N1-C2-C11-C12 69°,0.000
2,H14-N1-C2-C3 -161°; C2-C3-C4-C5 148°; N1-C2-C11-C12 59°,0.030

**N/C(=C/c1ccccc1)C1CC1**

conformer,shape,relative energy (eV)
1,H13-N1-C2-C3 12°; C2-C3-C4-C5 145°; N1-C2-C10-C11 141°,0.000
2,H13-N1-C2-C3 160°; C2-C3-C4-C5 34°; N1-C2-C10-C11 -128°,0.030
3,H13-N1-C2-C3 149°; C2-C3-C4-C5 -139°; N1-C2-C10-C11 -22°,0.044